Electron affinities of radicals (computed, gas phase, 298.15 K, machine-learned potential, ±0.5 kcal/mol):

| radical | anion | electron affinity (kcal/mol) |
| --- | --- | --- |
| C#Cc1ccc2c(c1)[N]C(C(C)(C)C)=N2 | C#Cc1ccc2nc(C(C)(C)C)[n-]c2c1 | 75.5 |
| [CH2]S(=O)(=O)CC#CCCc1ccccc1 | [CH2-]S(=O)(=O)CC#CCCc1ccccc1 | 56.6 |
| CS(=O)(=O)[CH]C#CCCc1ccccc1 | CS(=O)(=O)[CH-]C#CCCc1ccccc1 | 52.8 |
| CSCC(=O)[CH]P(=O)(O)O | CSCC(=O)[CH-]P(=O)(O)O | 80.8 |
| CSCC(=O)CP([O])(=O)O | CSCC(=O)CP(=O)([O-])O | 106.1 |
| NCSC(=O)[CH]Br | NCSC(=O)[CH-]Br | 54.4 |
| N#C[CH]CC(CCN)c1ccccc1 | N#C[CH-]CC(CCN)c1ccccc1 | 38.1 |
| N#CCCC(CC[NH])c1ccccc1 | N#CCCC(CC[NH-])c1ccccc1 | 32.8 |
| [O]C(=O)C1NCC1Cl | O=C([O-])C1NCC1Cl | 91.9 |
| O=C[CH]C(CC1CO1)c1ccc([N+](=O)[O-])cc1 | O=C[CH-]C(CC1CO1)c1ccc([N+](=O)[O-])cc1 | 60.3 |
| O=C[CH]C=NCC=O | O=C[CH-]C=NCC=O | 64.0 |
| O=C[CH]N=CCC=O | O=C[CH-]N=CCC=O | 54.9 |